# Enthalpies of isomers, calculated (gas phase, 298.15 K, ±1.7 kJ/mol)

## C15H18N4

isomer	ΔH relative to the lowest isomer listed (kJ/mol)
C=Cc1cnc(/C(CN(C)C)=N/c2ccccc2)[nH]1	0.0
C=Cc1cnc(/C(CN(C)C)=N\c2ccccc2)[nH]1	6.8

## C9H17N

isomer	ΔH relative to the lowest isomer listed (kJ/mol)
NC[C@@H]1CC[C@H]2CCC[C@H]21	0.0
C=C[C@@H]1CCCC[C@H]1CN	50.6
NC[C@@H]1CCC[C@H]1C1CC1	98.4
C=C[C@@H]1CCC[C@H]1N(C)C	117.2
C=C(C)C[C@@H](CN)C1CC1	146.6
CC(C)(C)[N@@]1C[C@@H]1C1CC1	192.9
CN(C)CC#CC(C)(C)C	201.0
CN(C)[C@@H]1C[C@H]1C1CCC1	212.8

## C7H7NO

isomer	ΔH relative to the lowest isomer listed (kJ/mol)
Cc1cncc(C=O)c1	0.0
C=Cc1cncc(O)c1	42.4
CCc1ccc(C#N)o1	51.8
CC#Cc1cc(C)on1	246.8
C#CCc1cc(C)no1	263.5